Bonds broken and formed (computed, isolated molecules, 298.15 K, bond dissociation enthalpies in kJ/mol, ±2 kJ/mol)

COCCC(Br)Cc1ccccc1 + OO → CO + OOCCC(Br)Cc1ccccc1: ΔH -9 kJ/mol
  broken: C-O in COCCC(Br)Cc1ccccc1 352, O-O in OO 210
  formed: C-O in CO 384, O-O in OOCCC(Br)Cc1ccccc1 187

NC1CC(S)CCC1=O + ClCl → O=C1CCC(S)CC1Cl + NCl: ΔH 3 kJ/mol
  broken: C-N in NC1CC(S)CCC1=O 331, Cl-Cl in ClCl 242
  formed: C-Cl in O=C1CCC(S)CC1Cl 314, N-Cl in NCl 256

CC(S)CCC=O + [H][H] → C=O + CCC(C)S: ΔH -3 kJ/mol
  broken: C-C in CC(S)CCC=O 354, H-H in [H][H] 435
  formed: C-H in C=O 368, C-H in CCC(C)S 424

COC(=O)CS(=O)(=O)NCC(N)=O + Cl → NC(=O)CNS(=O)(=O)CC(=O)OCCl + [H][H]: ΔH 70 kJ/mol
  broken: C-H in COC(=O)CS(=O)(=O)NCC(N)=O 419, Cl-H in Cl 431
  formed: C-Cl in NC(=O)CNS(=O)(=O)CC(=O)OCCl 345, H-H in [H][H] 435